Electron affinities of radicals (computed, isolated molecules, 298.15 K, machine-learned potential, ±0.02 eV)

| radical | anion | electron affinity (eV) |
| --- | --- | --- |
| [CH2]C(=O)OC(N)C(=O)OCC(=O)O | [CH2-]C(=O)OC(N)C(=O)OCC(=O)O | 2.850 |
| CC(=O)O[C](N)C(=O)OCC(=O)O | CC(=O)O[C-](N)C(=O)OCC(=O)O | 2.224 |
| CC(=O)OC(N)C(=O)O[CH]C(=O)O | CC(=O)OC(N)C(=O)O[CH-]C(=O)O | 2.118 |
| CC(=O)OC(N)C(=O)OCC([O])=O | CC(=O)OC(N)C(=O)OCC(=O)[O-] | 4.126 |
| CC=CC(=O)[CH]CO | CC=CC(=O)[CH-]CO | 2.250 |
| CC=CC(=O)CC[O] | CC=CC(=O)CC[O-] | 2.337 |
| [C]#Cc1csc(C(C)C)n1 | [C-]#Cc1csc(C(C)C)n1 | 3.197 |
| COC(=O)c1cc([O])cc(CN)c1 | COC(=O)c1cc([O-])cc(CN)c1 | 2.652 |
| COC(=O)c1cc(O)cc(C[NH])c1 | COC(=O)c1cc(O)cc(C[NH-])c1 | 1.325 |
| C=CCC=CC[S] | C=CCC=CC[S-] | 2.153 |